One bond to hydrogen stretched or pressed, calculated positions (Å) and forces (eV/Å, ±0.009). Atoms in the order of the SMILES, hydrogens last

molecule           bond    relaxed length (Å)  length (Å)  force on H, away from its neighbour (eV/Å)  energy above the relaxed shape (eV)
N=C(CCO)Cc1ccccc1  C6–H20  1.093               1.311       -3.828                                      0.515

N=C(CCO)Cc1ccccc1

atom x y z Fx Fy Fz
N1 -1.587 0.173 0.058 0.044 0.027 -0.030
C2 -0.889 -0.890 -0.011 0.089 -0.146 0.202
C3 -1.573 -2.222 -0.167 0.015 -0.035 0.009
C4 -3.073 -2.173 0.068 0.003 -0.009 -0.002
O5 -3.738 -1.370 -0.882 -0.012 0.001 -0.005
C6 0.628 -0.948 0.042 0.753 -1.664 2.629
C7 1.302 0.391 0.067 0.034 -0.107 0.188
C8 1.508 1.060 1.272 0.013 0.059 0.049
C9 2.104 2.317 1.294 -0.020 -0.015 -0.031
C10 2.499 2.921 0.106 0.009 0.006 -0.015
C11 2.293 2.264 -1.103 0.003 0.049 0.027
C12 1.695 1.009 -1.120 -0.006 -0.067 -0.028
H13 -0.991 0.995 0.153 -0.004 0.004 0.016
H14 -1.375 -2.587 -1.180 -0.002 -0.006 -0.006
H15 -1.109 -2.940 0.517 -0.017 0.033 -0.018
H16 -3.267 -1.816 1.084 -0.002 0.002 -0.002
H17 -3.488 -3.175 -0.022 -0.001 0.002 0.002
H18 -3.373 -0.486 -0.752 0.001 0.011 -0.006
H19 0.966 -1.530 -0.818 0.065 -0.117 0.155
H20 0.956 -1.645 1.103 -0.963 2.012 -3.111
H21 1.205 0.592 2.200 0.012 -0.009 -0.031
H22 2.262 2.821 2.237 0.001 0.002 0.017
H23 2.967 3.895 0.121 -0.011 -0.019 -0.002
H24 2.598 2.728 -2.030 -0.008 -0.014 0.005
H25 1.537 0.501 -2.062 0.001 -0.001 -0.013